Conformers, computed (gas phase, atoms numbered as in the SMILES, hydrogens last, from a machine-learned potential, ±0.4 kJ/mol):

C1CC[C@@]23CCCC[C@H]2CCS[C@@H]3OC1:

conformer,shape,ΔE (kJ/mol)
1,differs in other angles,0.0
2,differs in other angles,4.4
3,differs in other angles,15.5

C1CC[C@@]23CCCC[C@H]2CCS[C@H]3OC1:

conformer,shape,ΔE (kJ/mol)
1,differs in other angles,0.0
2,differs in other angles,4.2
3,differs in other angles,7.8
4,differs in other angles,24.2
5,differs in other angles,29.1

CC(=O)Cc1ccnc(Cc2ccccc2)n1:

conformer,shape,ΔE (kJ/mol)
1,C1-C2-C4-C5 79°; C2-C4-C5-C6 89°; N8-C9-C10-C11 -104°; C9-C10-C11-C12 84°,0.0
2,C1-C2-C4-C5 77°; C2-C4-C5-C6 88°; N8-C9-C10-C11 -99°; C9-C10-C11-C12 88°,0.0
3,C1-C2-C4-C5 84°; C2-C4-C5-C6 88°; N8-C9-C10-C11 92°; C9-C10-C11-C12 -90°,2.5
4,C1-C2-C4-C5 84°; C2-C4-C5-C6 85°; N8-C9-C10-C11 92°; C9-C10-C11-C12 97°,2.6
5,C1-C2-C4-C5 84°; C2-C4-C5-C6 100°; N8-C9-C10-C11 99°; C9-C10-C11-C12 98°,3.0

O=C(NC1CCCC1)[C@@H]1CCCC[C@@H]2CCCS[C@H]21:

conformer,shape,ΔE (kJ/mol)
1,O1-C2-N3-C4 9°; C2-N3-C4-C5 -169°; O1-C2-C9-C10 65°; C13 on C14 equatorial; C9 on C19 equatorial,0.0
2,O1-C2-N3-C4 9°; C2-N3-C4-C5 -163°; O1-C2-C9-C10 68°; C13 on C14 equatorial; C9 on C19 equatorial,0.0
3,O1-C2-N3-C4 7°; C2-N3-C4-C5 -84°; O1-C2-C9-C10 67°; C13 on C14 equatorial; C9 on C19 equatorial,1.3
4,O1-C2-N3-C4 8°; C2-N3-C4-C5 -163°; O1-C2-C9-C10 75°,11.9
5,O1-C2-N3-C4 -10°; C2-N3-C4-C5 -81°; O1-C2-C9-C10 -98°; C13 on C14 equatorial; C9 on C19 equatorial,13.1

CC#CC/C=C/C(N)=O:

conformer,shape,ΔE (kJ/mol)
1,C3-C4-C5-C6 0°; C5-C6-C7-N8 -180°; C6-C7-N8-H17 -178°,0.0
2,C3-C4-C5-C6 122°; C5-C6-C7-N8 177°; C6-C7-N8-H17 -173°,5.5
3,C3-C4-C5-C6 122°; C5-C6-C7-N8 177°; C6-C7-N8-H17 -173°,5.5
4,C3-C4-C5-C6 -2°; C5-C6-C7-N8 -23°; C6-C7-N8-H17 -25°,7.2

18
CC#CC/C=C/C(N)=O conformer 1, 0.0 kJ/mol
C -3.392 1.057 -0.177
C -2.072 1.031 0.447
C -0.987 1.024 0.975
C 0.327 1.013 1.612
C 1.358 0.172 0.920
C 1.166 -0.530 -0.195
C 2.283 -1.325 -0.770
N 1.965 -1.997 -1.910
O 3.395 -1.376 -0.277
H -3.404 0.456 -1.084
H -4.146 0.661 0.501
H -3.673 2.074 -0.440
H 0.705 2.036 1.684
H 0.229 0.664 2.643
H 2.343 0.140 1.372
H 0.202 -0.531 -0.689
H 2.664 -2.582 -2.328
H 1.037 -1.990 -2.285

18
CC#CC/C=C/C(N)=O conformer 2, 5.5 kJ/mol
C 0.839 -0.534 -3.948
C 0.138 -0.058 -2.759
C -0.439 0.340 -1.778
C -1.122 0.796 -0.565
C -0.784 -0.064 0.616
C -0.235 0.392 1.741
C 0.063 -0.539 2.861
N 0.680 0.043 3.930
O -0.232 -1.719 2.848
H 0.133 -0.859 -4.709
H 1.484 -1.375 -3.702
H 1.457 0.256 -4.371
H -0.860 1.835 -0.359
H -2.201 0.764 -0.733
H -0.999 -1.124 0.545
H 0.009 1.442 1.857
H 1.002 -0.561 4.664
H 1.066 0.965 3.862

18
CC#CC/C=C/C(N)=O conformer 3, 5.5 kJ/mol
C -3.967 0.083 0.941
C -2.761 0.120 0.119
C -1.768 0.151 -0.564
C -0.541 0.201 -1.363
C 0.656 0.532 -0.521
C 1.736 -0.240 -0.422
C 2.878 0.172 0.437
N 3.890 -0.740 0.505
O 2.927 1.238 1.020
H -4.858 0.166 0.321
H -4.026 -0.850 1.498
H -3.970 0.905 1.653
H -0.388 -0.752 -1.871
H -0.655 0.964 -2.137
H 0.636 1.458 0.042
H 1.800 -1.181 -0.957
H 4.637 -0.559 1.150
H 3.775 -1.669 0.149

18
CC#CC/C=C/C(N)=O conformer 4, 7.2 kJ/mol
C 1.779 -3.168 -0.756
C 1.540 -1.730 -0.837
C 1.344 -0.542 -0.909
C 1.079 0.892 -0.979
C -0.135 1.339 -0.211
C -0.954 0.532 0.463
C -2.184 0.974 1.167
N -2.245 2.293 1.534
O -3.105 0.205 1.369
H 1.844 -3.603 -1.751
H 0.968 -3.661 -0.222
H 2.709 -3.376 -0.231
H 1.948 1.442 -0.610
H 0.961 1.192 -2.023
H -0.341 2.403 -0.261
H -0.790 -0.537 0.472
H -1.393 2.804 1.670
H -3.025 2.541 2.117

CC(=O)[C@@H]1COCO1:

conformer,shape,ΔE (kJ/mol)
1,C1-C2-C4-C5 103°,0.0
2,C1-C2-C4-C5 116°,0.1
3,C1-C2-C4-C5 124°,2.9
4,C1-C2-C4-C5 -80°,9.8
5,C1-C2-C4-C5 -75°,12.1

16
CC(=O)[C@@H]1COCO1 conformer 1, 0.0 kJ/mol
C -1.680 -0.958 0.817
C -0.661 0.013 1.332
O -0.848 0.739 2.283
C 0.668 0.119 0.593
C 0.707 1.371 -0.293
O 0.272 0.866 -1.546
C 0.905 -0.378 -1.628
O 0.854 -0.946 -0.329
H -2.584 -0.885 1.414
H -1.276 -1.968 0.847
H -1.893 -0.738 -0.230
H 1.465 0.123 1.336
H 0.031 2.155 0.031
H 1.726 1.758 -0.369
H 0.363 -1.011 -2.325
H 1.952 -0.261 -1.932

16
CC(=O)[C@@H]1COCO1 conformer 2, 0.1 kJ/mol
C 0.415 -1.958 0.831
C 1.188 -0.814 0.249
O 2.357 -0.608 0.489
C 0.463 0.146 -0.689
C 0.389 1.559 -0.103
O -0.883 1.557 0.527
C -1.687 0.855 -0.376
O -0.900 -0.215 -0.873
H 1.081 -2.582 1.418
H -0.061 -2.532 0.038
H -0.389 -1.567 1.456
H 0.989 0.131 -1.645
H 1.157 1.758 0.636
H 0.421 2.312 -0.895
H -2.552 0.459 0.147
H -1.988 1.500 -1.209

16
CC(=O)[C@@H]1COCO1 conformer 3, 2.9 kJ/mol
C -1.867 0.667 -0.855
C -0.537 0.133 -1.295
O -0.371 -0.467 -2.334
C 0.665 0.360 -0.392
C 1.356 -0.971 -0.021
O 1.625 -0.823 1.363
C 0.554 -0.058 1.829
O 0.337 0.947 0.860
H -2.152 0.214 0.094
H -2.612 0.453 -1.615
H -1.795 1.739 -0.674
H 1.346 1.032 -0.916
H 2.292 -1.131 -0.544
H 0.688 -1.817 -0.201
H -0.346 -0.682 1.929
H 0.817 0.405 2.774

16
CC(=O)[C@@H]1COCO1 conformer 4, 9.8 kJ/mol
C -0.724 -1.553 1.567
C -0.974 -0.649 0.389
O -2.040 -0.126 0.174
C 0.235 -0.398 -0.503
C 1.145 0.694 0.135
O 1.262 1.668 -0.883
C 0.091 1.524 -1.645
O -0.117 0.136 -1.756
H -1.574 -1.528 2.242
H -0.568 -2.572 1.212
H 0.183 -1.253 2.095
H 0.774 -1.331 -0.666
H 0.677 1.123 1.026
H 2.137 0.331 0.384
H 0.252 1.942 -2.633
H -0.760 1.991 -1.138